**Reaction energies, computed (isolated molecules, 298.15 K, ±0.6 to 1.2 kcal/mol)**

reaction,reaction enthalpy (kcal/mol),Gibbs energy of reaction (kcal/mol)
Clc1cc[nH]c1 + O[N+](=O)[O-] = O=[N+]([O-])c1cc(Cl)c[nH]1 + O,-29.7,-28.3
Clc1cc[nH]c1 + O[N+](=O)[O-] = O=[N+]([O-])c1[nH]ccc1Cl + O,-27.8,-26.3
Clc1ccc2c(c1)SCS2 + OO = O=S1CSc2cc(Cl)ccc21 + O,-47.7,-46.5
Clc1ccc2c(c1)SCS2 + O[N+](=O)[O-] = O=[N+]([O-])c1cc(Cl)cc2c1SCS2 + O,-28.1,-26.5
Clc1ccc2cnc3c(c2c1)CC3COc1cc[nH]c1 + ClCl = Clc1cc2cnc3c(c2cc1Cl)CC3COc1cc[nH]c1 + Cl,-26.5,-25.8
Clc1ccc2cnc3c(c2c1)CC3COc1cc[nH]c1 + O[N+](=O)[O-] = O=[N+]([O-])c1c[nH]cc1OCC1Cc2c1ncc1ccc(Cl)cc21 + O,-30.5,-27.5
Clc1ccc2csnc2c1NCc1ncnc2ccccc12 + ClCl = Clc1ccc2csnc2c1NC(Cl)c1ncnc2ccccc12 + Cl,-32.6,-31.6
Clc1ccc2csnc2c1NCc1ncnc2ccccc12 + O[N+](=O)[O-] = O=[N+]([O-])c1cccc2c(CNc3c(Cl)ccc4csnc34)ncnc12 + O,-22.5,-20.3